Deprotonation enthalpies, computed (isolated molecules, 298.15 K, ±0.4 kcal/mol):

NCCCCC=O

ion formed    atom  deprotonation enthalpy (kcal/mol)
NCCC[CH-]C=O  C     356.8
[NH-]CCCCC=O  N     391.3

NCC=CC1CC1

ion formed      atom  deprotonation enthalpy (kcal/mol)
[NH-]CC=CC1CC1  N     393.7